**Dissociation curves, computed (isolated molecules, molecules kept rigid in the shapes that they have in contact, zero with the same shapes far apart, from a machine-learned potential, ±0.4 kJ/mol)**

COCOCCl and formaldehyde, C=O, O···C

| distance (Å) | interaction energy (kJ/mol) |
| --- | --- |
| 2.40 | -12 |
| 2.60 | -19 |
| 2.80 | -20 |
| 3.00 | -20 |
| 3.20 | -17 |
| 3.50 | -14 |
| 3.80 | -11 |
| 4.30 | -7 |
| 4.80 | -5 |
| 5.80 | -2 |
| 6.80 | -1 |
| 8.80 | -1 |

O=C(CO)CBr and dimethyl ether, COC, H···O

| distance (Å) | interaction energy (kJ/mol) |
| --- | --- |
| 1.48 | -15 |
| 1.68 | -35 |
| 1.88 | -40 |
| 2.08 | -37 |
| 2.28 | -32 |
| 2.58 | -25 |
| 2.88 | -18 |
| 3.38 | -11 |
| 3.88 | -6 |
| 4.88 | -2 |
| 5.88 | -1 |
| 7.88 | 0 |

NCSCF and benzonitrile, N#Cc1ccccc1, N···C

| distance (Å) | interaction energy (kJ/mol) |
| --- | --- |
| 2.87 | -14 |
| 3.07 | -23 |
| 3.27 | -25 |
| 3.47 | -24 |
| 3.67 | -21 |
| 3.97 | -17 |
| 4.27 | -13 |
| 4.77 | -8 |
| 5.27 | -5 |
| 6.27 | -2 |
| 7.27 | -1 |
| 9.27 | -1 |

CCCC(Cl)Cl and acetonitrile, CC#N, Cl···C

| distance (Å) | interaction energy (kJ/mol) |
| --- | --- |
| 3.13 | -13 |
| 3.33 | -20 |
| 3.53 | -22 |
| 3.73 | -21 |
| 3.93 | -19 |
| 4.23 | -15 |
| 4.53 | -12 |
| 5.03 | -8 |
| 5.53 | -5 |
| 6.53 | -3 |
| 7.53 | -2 |
| 9.53 | -1 |

OC/C=N/CO and acetylene, C#C, C···C

| distance (Å) | interaction energy (kJ/mol) |
| --- | --- |
| 2.94 | -9 |
| 3.14 | -17 |
| 3.34 | -19 |
| 3.54 | -18 |
| 3.74 | -16 |
| 4.04 | -12 |
| 4.34 | -9 |
| 4.84 | -6 |
| 5.34 | -4 |
| 6.34 | -2 |
| 7.34 | -1 |
| 9.34 | 0 |

C#CNC(=O)O and chloroform, ClC(Cl)Cl, H···Cl

| distance (Å) | interaction energy (kJ/mol) |
| --- | --- |
| 1.97 | -8 |
| 2.17 | -26 |
| 2.37 | -30 |
| 2.57 | -28 |
| 2.77 | -24 |
| 3.07 | -18 |
| 3.37 | -13 |
| 3.87 | -8 |
| 4.37 | -5 |
| 5.37 | -2 |
| 6.37 | -1 |
| 8.37 | 0 |